Calculated proton affinities (gas phase, 298.15 K, ±2 kJ/mol)

C#Cc1cscc1C(N)=O

ion formed: atom | proton affinity (kJ/mol)
C#Cc1cscc1C(N)=[OH+]: O | 901

C#Cc1cscc1CO

C#Cc1cscc1C[OH2+]: O | 818

C#Cc1cscc1O

C#Cc1cscc1[OH2+]: O | 738

C#Cc1cscc1OC

C#Cc1cscc1[OH+]C: O | 783